Calculated tautomers (gas phase, 298.15 K, machine-learned potential, ±1.7 kJ/mol)

tautomer A,tautomer B,ΔH (A to B) (kJ/mol),ΔG (A to B) (kJ/mol)
C=C(C)C1=NC=CNN1,CC(C)c1nccnn1,-102.7,-102.2
C=C(C)C1=NNC=CN1,CC(C)c1nccnn1,-80.0,-80.2
OC(O)=C1CC1C(F)F,O=C(O)C1CC1C(F)F,-152.7,-149.8
O=C1COC=C1[N+](=O)[O-],O=[N+]([O-])c1cocc1O,-11.6,-8.6
CCc1ccc(=N)[nH]c1,CCc1ccc(N)nc1,-57.5,-57.6